Reaction enthalpies from bond strengths, calculated (gas phase, 298.15 K, bond dissociation enthalpies in kcal/mol, ±0.5 kcal/mol)

COC(=O)CN(C)C=CF + chlorine, ClCl → CN(C=CF)CC(=O)OCCl + hydrogen chloride, Cl
Broken: C-H in COC(=O)CN(C)C=CF 99.6, Cl-Cl in chlorine, ClCl 57.8
Formed: C-Cl in CN(C=CF)CC(=O)OCCl 82.2, H-Cl in hydrogen chloride, Cl 103.0
ΔH = 157.4 - 185.2 = -27.8 kcal/mol

COCC=CN(C)CF + water, O → COCO + C=CN(C)CF
Broken: C-C in COCC=CN(C)CF 98.7, O-H in water, O 118.6
Formed: C-O in COCO 97.7, C-H in C=CN(C)CF 112.9
ΔH = 217.3 - 210.6 = 6.7 kcal/mol